Computed bond strengths of C#CC1CC(C#N)CO1 (gas phase, 298.15 K, ±0.5 kcal/mol):

| bond | radicals formed | bond dissociation enthalpy (kcal/mol) |
| --- | --- | --- |
| C-C | [C]#C + N#CC1C[CH]OC1 | 117.9 |
| C-C | C#CC1C[CH]CO1 + [C]#N | 117.3 |
| C-H | [C]#CC1CC(C#N)CO1 + [H] (hydrogen atom) | 133.2 |
| C-H | C#C[C]1CC(C#N)CO1 + [H] (hydrogen atom) | 84.0 |
| C-H | C#CC1[CH]C(C#N)CO1 + [H] (hydrogen atom) | 100.5 |
| C-H | C#CC1C[C](C#N)CO1 + [H] (hydrogen atom) | 89.8 |
| C-H | C#CC1CC(C#N)[CH]O1 + [H] (hydrogen atom) | 95.3 |